Computed proton affinities (gas phase, 298.15 K, ±2 kJ/mol)

CS(=O)c1ncccc1-c1cccs1:

ion formed                  atom  proton affinity (kJ/mol)
CS(=O)c1[nH+]cccc1-c1cccs1  N     961
CS(=[OH+])c1ncccc1-c1cccs1  O     947

CS(=O)c1ncccc1F:

ion formed           atom  proton affinity (kJ/mol)
CS(=O)c1[nH+]cccc1F  N     929
CS(=[OH+])c1ncccc1F  O     918

CSc1cccnc1Br:

ion formed        atom  proton affinity (kJ/mol)
CSc1ccc[nH+]c1Br  N     928
C[SH+]c1cccnc1Br  S     825

CSc1cccnc1C(=O)O:

ion formed            atom  proton affinity (kJ/mol)
CSc1ccc[nH+]c1C(=O)O  N     939
CSc1cccnc1C(O)=[OH+]  O     884
C[SH+]c1cccnc1C(=O)O  S     843